Reaction enthalpies from bond strengths (calculated, gas phase, 298.15 K, bond dissociation enthalpies in kJ/mol, machine-learned potential, ±2 kJ/mol)

FCCC(F)C1CCC1 + ClCl (chlorine) → Cl (hydrogen chloride) + FCC(Cl)C(F)C1CCC1: ΔH -116.4 kJ/mol
  broken: H-C in FCCC(F)C1CCC1 426.5, Cl-Cl in ClCl (chlorine) 242.0
  formed: H-Cl in Cl (hydrogen chloride) 431.1, C-Cl in FCC(Cl)C(F)C1CCC1 353.8